## Reaction energies (computed, isolated molecules, 298.15 K, ±0.02 eV)

| reaction | reaction enthalpy (eV) |
| --- | --- |
| CCC(Cl)C(F)(F)F + ClCl ⇌ FC(F)(F)C(Cl)CCCl + Cl | -1.158 |
| CCC(Cl)C(F)(F)F ⇌ CC=CC(F)(F)F + Cl | 0.539 |